**Enthalpies of isomers, calculated (gas phase, 298.15 K)**

C9H8O2 (±0.009 eV):

| isomer | ΔH relative to the lowest isomer listed (eV) |
| --- | --- |
| C#CC(=O)/C=C/[C@H](O)C#CC | 0.000 |
| C#CC(=O)/C=C\[C@H](O)C#CC | 0.097 |

C7H13ClO (±0.018 eV):

| isomer | ΔH relative to the lowest isomer listed (eV) |
| --- | --- |
| CCC[C@H](Cl)CC(C)=O | 0.000 |
| CC(C)(C)[C@H](Cl)CC=O | 0.249 |
| C=C(C)C[C@H](Cl)CCO | 0.714 |
| OCC[C@H](Cl)CC1CC1 | 1.110 |
| C=C(C)[C@H](Cl)CCOC | 1.158 |
| C=C(C)C[C@H](Cl)COC | 1.185 |
| CC(C)C[C@H](Cl)[C@H]1CO1 | 1.235 |
| COCC[C@H](Cl)C1CC1 | 1.499 |

C6H10O2S3 (±0.02 eV):

| isomer | ΔH relative to the lowest isomer listed (eV) |
| --- | --- |
| CO[C@H]1OCS[C@@H]2SCS[C@H]12 | 0.000 |
| CC#CCSSCS(C)(=O)=O | 1.004 |
| C#CCCSSCS(C)(=O)=O | 1.139 |